Enthalpies of isomers, computed (isolated molecules, 298.15 K):

C8H11F2NO2 (±1 kJ/mol)

isomer: ΔH relative to the lowest isomer listed (kJ/mol)
C=C[C@H](N/C=C\C(F)F)C(=O)OC: 3.3
C=C[C@H](N/C=C/C(F)F)C(=O)OC: 0.0

C8H14O (±0.8 kJ/mol)

C[C@H]1CCCC[C@@H]2O[C@@H]12: 68.6
C[C@H]1CCCC[C@H]2O[C@H]12: 67.4
C[C@H]1CCCC[C@H]2O[C@@H]12: 1.3
C[C@H]1CCCC[C@@H]2O[C@H]12: 0.0

C7H10FNO3 (±0.9 kJ/mol)

CC(=O)N[C@H](O)/C=C\C(=O)CF: 3.2
CC(=O)N[C@H](O)/C=C/C(=O)CF: 0.0

C5H7ClN2O2 (±1.9 kJ/mol)

N#CCCC[C@H](Cl)[N+](=O)[O-]: 421.9
CO[C@H](O)c1cc(Cl)[nH]n1: 244.2
NC(=O)[C@H]1CC(=O)N(Cl)C1: 156.3
COC(=O)C[C@](N)(Cl)C#N: 153.9
N#CCN[C@H](CCl)C(=O)O: 149.7
CC(=O)O[C@](N)(C#N)CCl: 140.6
CC(=O)N[C@](O)(C#N)CCl: 129.8
CC(=O)N[C@H]1C(=O)N[C@@H]1Cl: 123.0
CC(=O)N[C@H]1NC(=O)[C@H]1Cl: 122.8
N#C[C@](O)(CCCl)C(N)=O: 121.5
N[C@H]1C(=O)NC(=O)[C@@H]1CCl: 46.1
NC(=O)N1C[C@H](Cl)CC1=O: 0.0

C7H12O5S2 (±1 kJ/mol)

CS(=O)(=O)C/C=C\C(=O)CS(C)(=O)=O: 6.2
CS(=O)(=O)C/C=C/C(=O)CS(C)(=O)=O: 0.0

C9H21N3S (±1 kJ/mol)

CC[C@H]1CNC[C@H]1N(N)[C@H](C)CS: 7.7
CC[C@H]1CNC[C@H]1N(N)[C@@H](C)CS: 4.4
CC[C@H]1CNC[C@@H]1N(N)[C@@H](C)CS: 2.3
CC[C@H]1CNC[C@@H]1N(N)[C@H](C)CS: 0.0

C13H16O2 (±1 kJ/mol)

C=C(CO/C=C/OC)c1ccc(C)cc1: 3.6
C=C(CO/C=C\OC)c1ccc(C)cc1: 0.0

C6H10ClN (±0.8 kJ/mol)

N/C=C(\CCl)C1CC1: 3.4
N/C=C(/CCl)C1CC1: 0.0